Bond dissociation enthalpy by substituent, calculated (gas phase, 298.15 K, from a machine-learned potential, ±2 kJ/mol)

substituent: molecule; product; bond dissociation enthalpy (kJ/mol)
acetyl: CC(=O)c1ccc(Cc2ccccc2)nn1; CC(=O)c1[c]cc(Cc2ccccc2)nn1 + [H]; 475.3
fluoro: Fc1ccc(Cc2ccccc2)nn1; Fc1[c]cc(Cc2ccccc2)nn1 + [H]; 472.9
aminomethyl: NCc1ccc(Cc2ccccc2)nn1; NCc1[c]cc(Cc2ccccc2)nn1 + [H]; 464.1
nitro: O=[N+]([O-])c1ccc(Cc2ccccc2)nn1; O=[N+]([O-])c1[c]cc(Cc2ccccc2)nn1 + [H]; 476.3
hydroxy: Oc1ccc(Cc2ccccc2)nn1; Oc1[c]cc(Cc2ccccc2)nn1 + [H]; 472.1
methoxy: COc1ccc(Cc2ccccc2)nn1; COc1[c]cc(Cc2ccccc2)nn1 + [H]; 471.3
acetoxy: CC(=O)Oc1ccc(Cc2ccccc2)nn1; CC(=O)Oc1[c]cc(Cc2ccccc2)nn1 + [H]; 470.6
vinyl: C=Cc1ccc(Cc2ccccc2)nn1; C=Cc1[c]cc(Cc2ccccc2)nn1 + [H]; 460.9
H: c1ccc(Cc2cccnn2)cc1; [c]1cnnc(Cc2ccccc2)c1 + [H]; 465.5
methylthio: CSc1ccc(Cc2ccccc2)nn1; CSc1[c]cc(Cc2ccccc2)nn1 + [H]; 466.3
cyclopropyl: c1ccc(Cc2ccc(C3CC3)nn2)cc1; [c]1cc(Cc2ccccc2)nnc1C1CC1 + [H]; 464.2
acetamido: CC(=O)Nc1ccc(Cc2ccccc2)nn1; CC(=O)Nc1[c]cc(Cc2ccccc2)nn1 + [H]; 471.7
hydroxymethyl: OCc1ccc(Cc2ccccc2)nn1; OCc1[c]cc(Cc2ccccc2)nn1 + [H]; 465.9
methyl: Cc1ccc(Cc2ccccc2)nn1; Cc1[c]cc(Cc2ccccc2)nn1 + [H]; 462.5
amino: Nc1ccc(Cc2ccccc2)nn1; Nc1[c]cc(Cc2ccccc2)nn1 + [H]; 462.4
methylsulfonyl: CS(=O)(=O)c1ccc(Cc2ccccc2)nn1; CS(=O)(=O)c1[c]cc(Cc2ccccc2)nn1 + [H]; 477.0
chloro: Clc1ccc(Cc2ccccc2)nn1; Clc1[c]cc(Cc2ccccc2)nn1 + [H]; 471.4
isopropyl: CC(C)c1ccc(Cc2ccccc2)nn1; CC(C)c1[c]cc(Cc2ccccc2)nn1 + [H]; 461.5
carbamoyl: NC(=O)c1ccc(Cc2ccccc2)nn1; NC(=O)c1[c]cc(Cc2ccccc2)nn1 + [H]; 478.2
formyl: O=Cc1ccc(Cc2ccccc2)nn1; O=Cc1[c]cc(Cc2ccccc2)nn1 + [H]; 475.0
ethyl: CCc1ccc(Cc2ccccc2)nn1; CCc1[c]cc(Cc2ccccc2)nn1 + [H]; 462.8
tert-butyl: CC(C)(C)c1ccc(Cc2ccccc2)nn1; CC(C)(C)c1[c]cc(Cc2ccccc2)nn1 + [H]; 459.6
dimethylamino: CN(C)c1ccc(Cc2ccccc2)nn1; CN(C)c1[c]cc(Cc2ccccc2)nn1 + [H]; 455.0
carboxy: O=C(O)c1ccc(Cc2ccccc2)nn1; O=C(O)c1[c]cc(Cc2ccccc2)nn1 + [H]; 479.2
cyano: N#Cc1ccc(Cc2ccccc2)nn1; N#Cc1[c]cc(Cc2ccccc2)nn1 + [H]; 470.7
ethynyl: C#Cc1ccc(Cc2ccccc2)nn1; C#Cc1[c]cc(Cc2ccccc2)nn1 + [H]; 468.6
mercapto: Sc1ccc(Cc2ccccc2)nn1; Sc1[c]cc(Cc2ccccc2)nn1 + [H]; 466.1
trifluoromethyl: FC(F)(F)c1ccc(Cc2ccccc2)nn1; FC(F)(F)c1[c]cc(Cc2ccccc2)nn1 + [H]; 471.5
bromo: Brc1ccc(Cc2ccccc2)nn1; Brc1[c]cc(Cc2ccccc2)nn1 + [H]; 470.7
methoxycarbonyl: COC(=O)c1ccc(Cc2ccccc2)nn1; COC(=O)c1[c]cc(Cc2ccccc2)nn1 + [H]; 474.3

propargyl: C#CCNC(=O)Nc1ccco1; C#CC[NH] + O=[C]Nc1ccco1; 399.8
2-thienyl: O=C(Nc1ccco1)Nc1cccs1; O=[C]Nc1ccco1 + [NH]c1cccs1; 307.4
hydroxy: O=C(NO)Nc1ccco1; O=[C]Nc1ccco1 + [NH]O; 326.0
cyclopropyl: O=C(Nc1ccco1)NC1CC1; O=[C]Nc1ccco1 + [NH]C1CC1; 381.1
methylsulfonyl: CS(=O)(=O)NC(=O)Nc1ccco1; CS([NH])(=O)=O + O=[C]Nc1ccco1; 400.4
mercapto: O=C(NS)Nc1ccco1; O=[C]Nc1ccco1 + [NH]S; 333.1
carboxy: O=C(O)NC(=O)Nc1ccco1; [NH]C(=O)O + O=[C]Nc1ccco1; 443.0
phenyl: O=C(Nc1ccccc1)Nc1ccco1; O=[C]Nc1ccco1 + [NH]c1ccccc1; 346.8
2-furyl: O=C(Nc1ccco1)Nc1ccco1; O=[C]Nc1ccco1 + [NH]c1ccco1; 297.5
H: NC(=O)Nc1ccco1; [NH2] + O=[C]Nc1ccco1; 410.4

trifluoromethyl: CC(CN)CC(F)(F)F; CC([CH]C(F)(F)F)CN + [H]; 427.3
mercapto: CC(CN)CS; CC([CH]S)CN + [H]; 395.2
isopropyl: CC(C)CC(C)CN; CC(C)[CH]C(C)CN + [H]; 414.0
tert-butyl: CC(CN)CC(C)(C)C; CC([CH]C(C)(C)C)CN + [H]; 406.4
bromo: CC(CN)CBr; CC([CH]Br)CN + [H]; 415.2
methoxycarbonyl: COC(=O)CC(C)CN; COC(=O)[CH]C(C)CN + [H]; 398.4
carboxy: CC(CN)CC(=O)O; CC([CH]C(=O)O)CN + [H]; 400.7
fluoro: CC(CN)CF; CC([CH]F)CN + [H]; 416.8
phenyl: CC(CN)Cc1ccccc1; CC([CH]c1ccccc1)CN + [H]; 368.3
chloro: CC(CN)CCl; CC([CH]Cl)CN + [H]; 410.2
amino: CC(CN)CN; CC([CH]N)CN + [H]; 382.6
ethyl: CCCC(C)CN; CC[CH]C(C)CN + [H]; 411.6
cyclopropyl: CC(CN)CC1CC1; CC([CH]C1CC1)CN + [H]; 405.4
formyl: CC(CN)CC=O; CC([CH]C=O)CN + [H]; 383.5
H: CC(C)CN; [CH2]C(C)CN + [H]; 424.9
methylthio: CSCC(C)CN; CS[CH]C(C)CN + [H]; 385.1
vinyl: C=CCC(C)CN; C=C[CH]C(C)CN + [H]; 359.1
acetamido: CC(=O)NCC(C)CN; CC(=O)N[CH]C(C)CN + [H]; 384.7
methylsulfonyl: CC(CN)CS(C)(=O)=O; CC([CH]S(C)(=O)=O)CN + [H]; 420.7
dimethylamino: CC(CN)CN(C)C; CC([CH]N(C)C)CN + [H]; 387.5
cyano: CC(CN)CC#N; CC([CH]C#N)CN + [H]; 391.1
methyl: CCC(C)CN; C[CH]C(C)CN + [H]; 412.3
ethynyl: C#CCC(C)CN; C#C[CH]C(C)CN + [H]; 373.8
nitro: CC(CN)C[N+](=O)[O-]; CC([CH][N+](=O)[O-])CN + [H]; 407.5
hydroxymethyl: CC(CN)CCO; CC([CH]CO)CN + [H]; 411.7
hydroxy: CC(CN)CO; CC([CH]O)CN + [H]; 388.9
aminomethyl: CC(CN)CCN; CC([CH]CN)CN + [H]; 415.7
benzyl: CC(CN)CCc1ccccc1; CC([CH]Cc1ccccc1)CN + [H]; 414.2
carbamoyl: CC(CN)CC(N)=O; CC([CH]C(N)=O)CN + [H]; 401.2
acetoxy: CC(=O)OCC(C)CN; CC(=O)O[CH]C(C)CN + [H]; 416.6
acetyl: CC(=O)CC(C)CN; CC(=O)[CH]C(C)CN + [H]; 390.5
methoxy: COCC(C)CN; CO[CH]C(C)CN + [H]; 398.3